Computed conformers of C=C[C@@H](O/C=C\N)N(C)C (isolated molecules, atoms numbered as in the SMILES, hydrogens last, from a machine-learned potential, ±0.004 eV)

conformer: shape | energy above the lowest (eV)
- 1: C1-C2-C3-O4 1°; C2-C3-O4-C5 -82°; C3-O4-C5-C6 159°; C5-C6-N7-H17 -17°; C2-C3-N8-C9 -63° | 0.000
- 2: C1-C2-C3-O4 9°; C2-C3-O4-C5 -137°; C3-O4-C5-C6 -161°; C5-C6-N7-H17 145°; C2-C3-N8-C9 -62° | 0.018
- 3: C1-C2-C3-O4 135°; C2-C3-O4-C5 -171°; C3-O4-C5-C6 159°; C5-C6-N7-H17 -19°; C2-C3-N8-C9 -54° | 0.041
- 4: C1-C2-C3-O4 122°; C2-C3-O4-C5 -73°; C3-O4-C5-C6 158°; C5-C6-N7-H17 -17°; C2-C3-N8-C9 -60° | 0.070
- 5: C1-C2-C3-O4 126°; C2-C3-O4-C5 -73°; C3-O4-C5-C6 -160°; C5-C6-N7-H17 145°; C2-C3-N8-C9 172° | 0.071